Computed conformers (gas phase, atoms numbered as in the SMILES, hydrogens last, machine-learned potential, ±0.4 kJ/mol)

C=C[C@@H](OC/C=C/[N+](=O)[O-])C(C)C:

conformer: shape | energy above the lowest (kJ/mol)
- 1: C1-C2-C3-O4 126°; C2-C3-O4-C5 -69°; C3-O4-C5-C6 178°; O4-C5-C6-C7 -1°; C6-C7-N8-O9 -179° | 0.0
- 2: C1-C2-C3-O4 -11°; C2-C3-O4-C5 -80°; C3-O4-C5-C6 176°; O4-C5-C6-C7 -1°; C6-C7-N8-O9 -1° | 0.6
- 3: C1-C2-C3-O4 127°; C2-C3-O4-C5 -68°; C3-O4-C5-C6 -175°; O4-C5-C6-C7 -1°; C6-C7-N8-O9 1° | 0.8
- 4: C1-C2-C3-O4 -17°; C2-C3-O4-C5 -78°; C3-O4-C5-C6 175°; O4-C5-C6-C7 -2°; C6-C7-N8-O9 -1° | 1.7

C=C[C@@H](OC/C=C\[N+](=O)[O-])C(C)C:

- 1: C1-C2-C3-O4 115°; C2-C3-O4-C5 -72°; C3-O4-C5-C6 180°; O4-C5-C6-C7 178°; C6-C7-N8-O9 -179° | 0.0
- 2: C1-C2-C3-O4 126°; C2-C3-O4-C5 -70°; C3-O4-C5-C6 -178°; O4-C5-C6-C7 179°; C6-C7-N8-O9 0° | 2.6
- 3: C1-C2-C3-O4 -12°; C2-C3-O4-C5 -80°; C3-O4-C5-C6 178°; O4-C5-C6-C7 180°; C6-C7-N8-O9 180° | 2.8

F[P@@H]Cc1ccco1:

- 1: F1-P2-C3-C4 53°; P2-C3-C4-C5 -101° | 0.0
- 2: F1-P2-C3-C4 161°; P2-C3-C4-C5 87° | 0.1
- 3: F1-P2-C3-C4 48°; P2-C3-C4-C5 91° | 3.6
- 4: F1-P2-C3-C4 -84°; P2-C3-C4-C5 -106° | 4.2